Conformers of F[SiH2]Cc1ccco1, calculated (isolated molecules, atoms numbered as in the SMILES, hydrogens last, ±0.4 kJ/mol)

conformer,shape,relative energy (kJ/mol)
1,F1-Si2-C3-C4 -178°; Si2-C3-C4-C5 -99°,0.0
2,F1-Si2-C3-C4 59°; Si2-C3-C4-C5 96°,3.3